**Proton affinities (calculated, gas phase, 298.15 K, ±0.5 kcal/mol)**

CCOC1(S)CCC(Br)NC1:

| ion formed | atom | proton affinity (kcal/mol) |
| --- | --- | --- |
| CCOC1(S)CCC(Br)[NH2+]C1 | N | 218.7 |
| CC[OH+]C1(S)CCC(Br)NC1 | O | 204.9 |
| CCOC1([SH2+])CCC(Br)NC1 | S | 200.9 |

C=CCCSCC1CCC1:

| ion formed | atom | proton affinity (kcal/mol) |
| --- | --- | --- |
| C=CCC[SH+]CC1CCC1 | S | 208.3 |

CCc1cc(C=O)[nH]n1:

| ion formed | atom | proton affinity (kcal/mol) |
| --- | --- | --- |
| CCc1cc(C=O)[nH][nH+]1 | N | 212.3 |
| CCc1cc(C=[OH+])[nH]n1 | O | 197.5 |